## Computed interaction energies of CB(C)C[SiH3] and Oc1ccccc1, Si···C (isolated molecules, molecules kept rigid in the shapes that they have in contact, zero with the same shapes far apart, from a machine-learned potential, ±0.004 eV)

distance (Å)  interaction energy (eV)
3.43          -0.113
3.63          -0.178
3.83          -0.193
4.03          -0.183
4.23          -0.163
4.53          -0.127
4.83          -0.095
5.33          -0.057
5.83          -0.033
6.83          -0.013
7.83          -0.006
9.83          -0.001